Enthalpies of isomers (computed, isolated molecules, 298.15 K, machine-learned potential, ±1.3 kJ/mol):

**C6H13NOS**

isomer	ΔH relative to the lowest isomer listed (kJ/mol)
CN(C)[C@@H]1C[C@@H](S)CO1	69.6
NC[C@@H]1CCC[C@H](S)O1	15.1
CS[C@@H]1CCC[C@H](N)O1	0.0

**C12H15BFN3O3**

isomer	ΔH relative to the lowest isomer listed (kJ/mol)
O=C(CB(O)O)Nc1c[nH]c(C#C[C@@H]2C[C@@H](F)CN2)c1	6.2
O=C(CB(O)O)Nc1c[nH]c(C#C[C@@H]2C[C@H](F)CN2)c1	0.0

**C12H12N2O3**

isomer	ΔH relative to the lowest isomer listed (kJ/mol)
CO/C(CC(=O)O)=N/Cc1ccc(C#N)cc1	0.0
CO/C(CC(=O)O)=N\Cc1ccc(C#N)cc1	8.9